## Computed reaction enthalpies from bond strengths (isolated molecules, 298.15 K, bond dissociation enthalpies in kJ/mol, ±2 kJ/mol)

CC(C)(C)CN=C=O + Cl -> O=C=NCCl + CC(C)C; broken C-C in CC(C)(C)CN=C=O 343.9, Cl-H in Cl 431.1; formed C-Cl in O=C=NCCl 319.3, C-H in CC(C)C 404.9; ΔH 775.0 - 724.2 = 50.8 kJ/mol